# Proton affinities (calculated, isolated molecules, 298.15 K, from a machine-learned potential, ±0.5 kcal/mol)

## C=CC(N(C)C)S(C)=O

ion formed	atom	proton affinity (kcal/mol)
C=CC([NH+](C)C)S(C)=O	N	231.4

## C=CC(N)S(C)=O

ion formed	atom	proton affinity (kcal/mol)
C=CC(N)S(C)=[OH+]	O	219.1
C=CC([NH3+])S(C)=O	N	216.2

## C=CC(OC)S(C)=O

ion formed	atom	proton affinity (kcal/mol)
C=CC(OC)S(C)=[OH+]	O	214.9

## C=CC([N+](=O)[O-])S(C)=O

ion formed	atom	proton affinity (kcal/mol)
C=CC([N+](=O)[O-])S(C)=[OH+]	O	204.8

## C=CCC(C=C)S(C)=O

ion formed	atom	proton affinity (kcal/mol)
C=CCC(C=C)S(C)=[OH+]	O	218.0

## C=CC(C#CC)SC#N

ion formed	atom	proton affinity (kcal/mol)
C=CC(C#CC)SC#[NH+]	N	196.6
C=CC(C#CC)[SH+]C#N	S	174.1

## C=CC(C)SC#N

ion formed	atom	proton affinity (kcal/mol)
C=CC(C)SC#[NH+]	N	195.8
C=CC(C)[SH+]C#N	S	171.7

## C=CC(C=C)SC#N

ion formed	atom	proton affinity (kcal/mol)
C=CC(C=C)SC#[NH+]	N	196.7
C=CC(C=C)[SH+]C#N	S	173.9

## C=CC(C=O)SC#N

ion formed	atom	proton affinity (kcal/mol)
C=CC(C=O)SC#[NH+]	N	194.4
C=CC(C=[OH+])SC#N	O	183.2
C=CC(C=O)[SH+]C#N	S	170.2

## C=CC(CC#N)SC#N

ion formed	atom	proton affinity (kcal/mol)
C=CC(CC#N)SC#[NH+]	N	192.5
C=CC(CC#[NH+])SC#N	N	187.3
C=CC(CC#N)[SH+]C#N	S	166.5

## C=CC(CC)SC#N

ion formed	atom	proton affinity (kcal/mol)
C=CC(CC)SC#[NH+]	N	196.6
C=CC(CC)[SH+]C#N	S	172.9

## C=CC(CF)SC#N

ion formed	atom	proton affinity (kcal/mol)
C=CC(CF)SC#[NH+]	N	195.2
C=CC(CF)[SH+]C#N	S	169.8